**Geometry (computed, isolated molecules, Å, at the energy minimum)**

23
C11H9NO2
C -0.903 -0.296 1.553
H 2.207 -1.688 -1.167
C 1.004 0.063 -1.653
H -1.605 0.230 3.998
C -0.840 -1.208 2.739
H 2.094 1.115 -4.450
C 2.606 -0.573 -3.078
H 0.717 -1.329 0.648
O -0.303 -2.297 2.686
C 0.029 0.298 -0.599
C -1.839 0.733 1.437
C 1.974 -0.877 -1.833
H -2.568 2.329 0.206
C 0.016 -0.514 0.535
C 1.975 0.524 -3.561
N -1.444 -0.752 3.876
H -1.293 -1.304 4.701
H 3.417 -1.100 -3.548
H -0.907 1.962 -1.582
C -0.908 1.332 -0.705
H -2.589 0.886 2.201
C -1.837 1.540 0.306
O 0.997 0.927 -2.709

Structure: NC(=O)c1cccc(-c2ccco2)c1